**Computed reaction enthalpies from bond strengths (isolated molecules, 298.15 K, bond dissociation enthalpies in kJ/mol, from a machine-learned potential, ±2 kJ/mol)**

COCC(Cl)CC(N)=O + Cl → CCl + NC(=O)CC(Cl)CO: ΔH -21 kJ/mol
  broken: C-O in COCC(Cl)CC(N)=O 350, Cl-H in Cl 431
  formed: C-Cl in CCl 350, O-H in NC(=O)CC(Cl)CO 452

CC(C)c1ccc(-c2ccccc2)[nH]1 + [H][H] → CC(C)c1ccc[nH]1 + c1ccccc1: ΔH -7 kJ/mol
  broken: C-C in CC(C)c1ccc(-c2ccccc2)[nH]1 528, H-H in [H][H] 435
  formed: C-H in CC(C)c1ccc[nH]1 499, C-H in c1ccccc1 471

C#CC(C[N+](=O)[O-])C(=O)NCC(C)C + [H][H] → C#CCC(=O)NCC(C)C + C[N+](=O)[O-]: ΔH -36 kJ/mol
  broken: C-C in C#CC(C[N+](=O)[O-])C(=O)NCC(C)C 315, H-H in [H][H] 435
  formed: C-H in C#CCC(=O)NCC(C)C 363, C-H in C[N+](=O)[O-] 423